Bond dissociation enthalpies of NCCNC(=O)CC(F)(F)F, computed (gas phase, 298.15 K, from a machine-learned potential, ±0.5 kcal/mol)

bond,radicals formed,bond dissociation enthalpy (kcal/mol)
C-N,[NH2] + [CH2]CNC(=O)CC(F)(F)F,88.2
C-C,[CH2]N + [CH2]NC(=O)CC(F)(F)F,78.4
C-N,[CH2]CN + [NH]C(=O)CC(F)(F)F,100.1
C-N,[NH]CCN + O=[C]CC(F)(F)F,99.1
C-C,NCCN[C]=O + [CH2]C(F)(F)F,88.2
C-C,[CH2]C(=O)NCCN + F[C](F)F,95.4
C-F,NCCNC(=O)C[C](F)F + [F],126.6
N-H,[NH]CCNC(=O)CC(F)(F)F + [H],100.4
C-H,N[CH]CNC(=O)CC(F)(F)F + [H],91.8
C-H,NC[CH]NC(=O)CC(F)(F)F + [H],92.7
N-H,NCC[N]C(=O)CC(F)(F)F + [H],108.5
C-H,NCCNC(=O)[CH]C(F)(F)F + [H],100.9